Computed vibrations (gas phase, harmonic):

CCCC[C@@H](Cl)CF, C6H12ClF:

Vibrational wavenumbers, cm⁻¹: 58, 69, 108, 137, 150, 198, 243, 264, 354, 374, 443, 492, 714, 746, 816, 912, 919, 946, 1049, 1051, 1075, 1091, 1112, 1158, 1171, 1236, 1249, 1279, 1295, 1330, 1341, 1352, 1395, 1417, 1419, 1424, 1483, 1496, 1506, 1508, 1518, 1518, 3018, 3026, 3032, 3036, 3055, 3069, 3070, 3086, 3098, 3110, 3117, 3137
Zero-point energy: 456 kJ/mol
Entropy at 298.15 K (vibrations below 60 cm^-1 counted as 60): 416.0 J/(mol K)
Rotational constants (GHz): 2.260, 0.776, 0.602

CCCCC(Cl)Cl, C5H10Cl2:

Vibrational wavenumbers, cm⁻¹: 61, 74, 110, 156, 238, 244, 260, 332, 409, 470, 682, 742, 779, 813, 918, 947, 1031, 1068, 1087, 1138, 1144, 1237, 1244, 1280, 1310, 1338, 1340, 1379, 1413, 1420, 1482, 1496, 1506, 1508, 1518, 3020, 3029, 3036, 3044, 3059, 3080, 3100, 3110, 3118, 3135
Zero-point energy: 376 kJ/mol
Entropy at 298.15 K (vibrations below 60 cm^-1 counted as 60): 397.1 J/(mol K)
Rotational constants (GHz): 3.098, 0.741, 0.619

CCCC[C@@H](Cl)N(C)C, C7H16ClN:

Vibrational wavenumbers, cm⁻¹: 60, 70, 89, 122, 154, 192, 206, 234, 245, 251, 289, 329, 411, 420, 475, 574, 654, 738, 779, 839, 916, 948, 1014, 1046, 1077, 1084, 1110, 1122, 1136, 1166, 1186, 1212, 1233, 1279, 1290, 1319, 1334, 1366, 1370, 1407, 1418, 1430, 1444, 1478, 1488, 1494, 1496, 1503, 1508, 1510, 1514, 1520, 1528, 2999, 3004, 3020, 3028, 3035, 3054, 3059, 3075, 3091, 3099, 3102, 3109, 3115, 3119, 3132, 3142
Zero-point energy: 594 kJ/mol
Entropy at 298.15 K (vibrations below 60 cm^-1 counted as 60): 447.8 J/(mol K)
Rotational constants (GHz): 2.099, 0.639, 0.549

CCCC[C@@H](Cl)c1ccc(OC)cc1, C12H17ClO:

Vibrational wavenumbers, cm⁻¹: 27, 33, 61, 76, 97, 116, 138, 170, 199, 227, 248, 264, 284, 301, 363, 420, 428, 454, 511, 541, 552, 642, 711, 738, 745, 778, 808, 825, 842, 853, 916, 950, 955, 974, 1028, 1033, 1058, 1084, 1085, 1119, 1137, 1146, 1183, 1196, 1212, 1228, 1235, 1246, 1292, 1295, 1309, 1335, 1338, 1340, 1367, 1385, 1410, 1418, 1458, 1480, 1490, 1495, 1506, 1507, 1508, 1518, 1518, 1557, 1631, 1664, 3014, 3022, 3028, 3035, 3041, 3051, 3070, 3084, 3091, 3100, 3109, 3116, 3160, 3176, 3183, 3208, 3221
Zero-point energy: 698 kJ/mol
Entropy at 298.15 K (vibrations below 60 cm^-1 counted as 60): 517.6 J/(mol K)
Rotational constants (GHz): 0.695, 0.330, 0.253

CCCC[C@@H](O)Cl, C5H11ClO:

Vibrational wavenumbers, cm⁻¹: 62, 76, 123, 154, 244, 261, 315, 354, 419, 433, 529, 650, 742, 810, 913, 945, 1016, 1058, 1091, 1104, 1127, 1156, 1235, 1267, 1303, 1309, 1331, 1340, 1368, 1414, 1419, 1451, 1483, 1496, 1506, 1508, 1519, 3019, 3028, 3035, 3041, 3058, 3067, 3080, 3101, 3110, 3115, 3831
Zero-point energy: 413 kJ/mol
Entropy at 298.15 K (vibrations below 60 cm^-1 counted as 60): 391.3 J/(mol K)
Rotational constants (GHz): 4.086, 0.907, 0.776

CN(C)[C@@H](Cl)CCC#N, C6H11ClN2:

Vibrational wavenumbers, cm⁻¹: 45, 73, 109, 166, 200, 207, 223, 240, 325, 330, 366, 415, 467, 521, 589, 676, 778, 853, 892, 1011, 1022, 1074, 1082, 1122, 1154, 1187, 1192, 1222, 1253, 1298, 1356, 1372, 1372, 1436, 1446, 1471, 1481, 1489, 1498, 1510, 1513, 1528, 2298, 3002, 3007, 3074, 3083, 3096, 3101, 3118, 3124, 3135, 3138, 3141
Zero-point energy: 442 kJ/mol
Entropy at 298.15 K (vibrations below 60 cm^-1 counted as 60): 422.9 J/(mol K)
Rotational constants (GHz): 1.791, 0.896, 0.797